Computed electron affinities of radicals (gas phase, 298.15 K, from a machine-learned potential, ±0.02 eV):

radical: anion, electron affinity (eV)
C[C]1CC(Br)OC1=O: C[C-]1CC(Br)OC1=O, 2.125